Reaction enthalpies from bond strengths (computed, gas phase, 298.15 K, bond dissociation enthalpies in kJ/mol, ±2 kJ/mol)

NCc1cccnc1[N+](=O)[O-] + chloromethane (CCl) -> methylamine (CN) + O=[N+]([O-])c1ncccc1CCl: ΔH 16 kJ/mol
  broken: N-C in NCc1cccnc1[N+](=O)[O-] 315, C-Cl in chloromethane (CCl) 350
  formed: N-C in methylamine (CN) 352, C-Cl in O=[N+]([O-])c1ncccc1CCl 297